Calculated positions (Å), displacements from the relaxed shape (Å), forces (eV/Å, ±0.009) and work on the way back, half of force times distance (eV), a distorted molecule. Atoms in the order of the SMILES, hydrogens last

**C#C[C@H]1C(=O)NC(=O)[C@@H]1C1CC1**

atom x y z dx dy dz Fx Fy Fz work
C1 -3.115 0.267 -1.255 -0.063 0.003 -0.003 7.603 -4.080 1.682 0.248
C2 -1.994 -0.334 -1.006 -0.001 -0.075 0.015 -8.219 4.225 -1.917 0.169
C3 -0.747 -0.922 -0.774 -0.052 -0.067 -0.033 1.907 3.700 -0.429 0.166
C4 -0.117 -1.522 -1.986 -0.074 -0.056 0.000 5.910 6.661 6.711 0.405
O5 -0.494 -2.108 -2.845 0.062 0.054 -0.026 -3.371 -5.276 -6.963 0.156
N6 1.285 -1.008 -1.864 -0.005 0.095 0.086 0.538 -4.866 -6.093 0.494
C7 1.640 -0.216 -0.896 0.004 0.020 0.029 -3.052 0.644 1.534 -0.023
O8 2.737 0.134 -0.671 -0.013 -0.023 0.033 3.018 1.315 1.015 0.018
C9 0.314 0.174 -0.166 -0.041 0.050 0.015 1.675 -4.374 1.449 0.133
C10 0.536 0.112 1.391 0.024 0.021 0.081 -1.794 -0.840 -5.315 0.246
C11 -0.429 0.897 2.144 -0.023 -0.037 -0.008 1.025 0.696 0.092 0.025
C12 0.999 1.284 2.020 -0.048 -0.013 0.000 3.659 3.845 0.097 0.113
H13 -3.970 0.788 -1.475 0.021 0.076 -0.012 -1.449 0.785 -0.317 -0.017
H14 -0.839 -1.643 -0.094 -0.013 0.040 -0.055 -0.265 -3.081 2.965 0.141
H15 2.038 -1.408 -2.615 0.081 0.027 0.013 -2.360 1.414 2.583 0.060
H16 0.133 1.126 -0.457 0.033 -0.014 0.037 -1.153 2.918 -0.892 0.056
H17 0.854 -0.830 1.654 0.060 0.043 -0.060 0.506 -1.865 1.081 0.057
H18 -1.114 1.534 1.697 0.016 -0.010 0.065 -1.206 0.654 -1.025 0.046
H19 -0.677 0.545 3.058 0.068 0.018 -0.033 -0.987 -0.950 2.653 0.086
H20 1.735 1.129 2.850 0.043 -0.002 -0.018 -1.045 0.377 -0.674 0.017
H21 1.335 2.171 1.303 0.029 0.019 -0.111 -0.940 -1.903 1.764 0.130

Sum of the work: 2.727 eV. Energy above the relaxed shape: 2.796 eV